## Calculated reaction energies (gas phase, 298.15 K, machine-learned potential, ±0.03 eV)

{"reaction": "Cc1ccc(C=CB(O)O)cc1 + Br → Cc1ccc(C(Br)CB(O)O)cc1", "delta_h_ev": -0.585, "gibbs_energy_of_reaction_ev": -0.094}
{"reaction": "Cc1ccc(C=CB(O)O)cc1 + C → C=CB(O)O + Cc1ccc(C)cc1", "delta_h_ev": 0.374, "gibbs_energy_of_reaction_ev": 0.273}